Tautomers (calculated, isolated molecules, 298.15 K, ±0.5 kcal/mol):

{"tautomer_a": "N#CNNc1c(N)nsc1C(=O)O", "tautomer_b": "N#CNN=C1C(N)=NSC1=C(O)O", "delta_h_a_to_b_kcal_per_mol": 20.4, "delta_g_a_to_b_kcal_per_mol": 20.7}
{"tautomer_a": "N#CNNc1c(N)nsc1C(=O)O", "tautomer_b": "N#CNN=C1C(=N)NSC1=C(O)O", "delta_h_a_to_b_kcal_per_mol": 28.7, "delta_g_a_to_b_kcal_per_mol": 28.6}
{"tautomer_a": "N#CNNc1c(N)nsc1C(=O)O", "tautomer_b": "N#CN=NC1=C(N)NSC1=C(O)O", "delta_h_a_to_b_kcal_per_mol": 33.8, "delta_g_a_to_b_kcal_per_mol": 33.3}
{"tautomer_a": "N#CNNc1c(N)nsc1C(=O)O", "tautomer_b": "N#CNNc1c(C(=O)O)s[nH]c1=N", "delta_h_a_to_b_kcal_per_mol": 16.4, "delta_g_a_to_b_kcal_per_mol": 16.5}
{"tautomer_a": "O=C1C=CCC(C(F)(F)F)C1", "tautomer_b": "OC1=CC(C(F)(F)F)CC=C1", "delta_h_a_to_b_kcal_per_mol": 11.5, "delta_g_a_to_b_kcal_per_mol": 11.6}
{"tautomer_a": "O=C1C=CCC(C(F)(F)F)C1", "tautomer_b": "O=C1CC=CC(C(F)(F)F)C1", "delta_h_a_to_b_kcal_per_mol": 3.6, "delta_g_a_to_b_kcal_per_mol": 3.3}
{"tautomer_a": "O=C1C=CCC(C(F)(F)F)C1", "tautomer_b": "OC1=CC(C(F)(F)F)C=CC1", "delta_h_a_to_b_kcal_per_mol": 10.6, "delta_g_a_to_b_kcal_per_mol": 10.5}
{"tautomer_a": "O=C1C=CCC(C(F)(F)F)C1", "tautomer_b": "OC1=CC=CC(C(F)(F)F)C1", "delta_h_a_to_b_kcal_per_mol": 10.3, "delta_g_a_to_b_kcal_per_mol": 10.3}